Calculated heats of reaction (gas phase, 298.15 K, machine-learned potential, ±0.03 eV):

reaction	ΔH (eV)
Nc1cc2ccccc2[nH]1 + chlorine (ClCl) → Nc1cc2c(Cl)cccc2[nH]1 + hydrogen chloride (Cl)	-1.329
Nc1cccc2cc(C(=O)O)[nH]c12 + methane (C) → Cc1cc2cccc(N)c2[nH]1 + formic acid (O=CO)	0.475